Calculated tautomers (isolated molecules, 298.15 K, machine-learned potential, ±0.014 eV)

{"tautomer_a": "OCCCC=NO", "tautomer_b": "O=NCCCCO", "delta_h_a_to_b_ev": 0.753, "delta_g_a_to_b_ev": 0.684}